Computed bond lengths and angles (gas phase, atoms numbered as in the SMILES, hydrogens last)

C=C/C=C(/C(=O)OC(C)=O)c1ccco1

{"bond": "C1=C2", "length_angstrom": 1.342}
{"bond": "C2-C3", "length_angstrom": 1.447}
{"bond": "C3=C4", "length_angstrom": 1.358}
{"bond": "C4-C5", "length_angstrom": 1.484}
{"bond": "C5=O6", "length_angstrom": 1.195}
{"bond": "C5-O7", "length_angstrom": 1.390}
{"bond": "O7-C8", "length_angstrom": 1.385}
{"bond": "C8-C9", "length_angstrom": 1.495}
{"bond": "C8=O10", "length_angstrom": 1.191}
{"bond": "C4-C11", "length_angstrom": 1.455}
{"bond": "C11:C12", "length_angstrom": 1.366}
{"bond": "C12:C13", "length_angstrom": 1.427}
{"bond": "C13:C14", "length_angstrom": 1.354}
{"bond": "C14:O15", "length_angstrom": 1.357}
{"bond": "O15:C11", "length_angstrom": 1.369}
{"bond": "C1-H16", "length_angstrom": 1.080}
{"bond": "C1-H17", "length_angstrom": 1.082}
{"bond": "C2-H18", "length_angstrom": 1.078}
{"bond": "C3-H19", "length_angstrom": 1.081}
{"bond": "C9-H20", "length_angstrom": 1.084}
{"bond": "C9-H21", "length_angstrom": 1.089}
{"bond": "C9-H22", "length_angstrom": 1.087}
{"bond": "C12-H23", "length_angstrom": 1.073}
{"bond": "C13-H24", "length_angstrom": 1.075}
{"bond": "C14-H25", "length_angstrom": 1.074}

{"angle": "C1-C2-C3", "value_degrees": 120.7}
{"angle": "C2-C3-C4", "value_degrees": 128.7}
{"angle": "C3-C4-C5", "value_degrees": 118.3}
{"angle": "C3-C4-C11", "value_degrees": 126.2}
{"angle": "C5-C4-C11", "value_degrees": 115.5}
{"angle": "C4-C5-O6", "value_degrees": 126.0}
{"angle": "C4-C5-O7", "value_degrees": 112.7}
{"angle": "O6-C5-O7", "value_degrees": 121.2}
{"angle": "C5-O7-C8", "value_degrees": 118.0}
{"angle": "O7-C8-C9", "value_degrees": 109.9}
{"angle": "O7-C8-O10", "value_degrees": 123.0}
{"angle": "C9-C8-O10", "value_degrees": 127.1}
{"angle": "C4-C11-C12", "value_degrees": 133.2}
{"angle": "C4-C11-O15", "value_degrees": 117.2}

C=C/C=C(\C(=O)OC(C)=O)c1ccco1

{"bond": "C1=C2", "length_angstrom": 1.342}
{"bond": "C2-C3", "length_angstrom": 1.446}
{"bond": "C3=C4", "length_angstrom": 1.357}
{"bond": "C4-C5", "length_angstrom": 1.487}
{"bond": "C5=O6", "length_angstrom": 1.202}
{"bond": "C5-O7", "length_angstrom": 1.362}
{"bond": "O7-C8", "length_angstrom": 1.404}
{"bond": "C8-C9", "length_angstrom": 1.497}
{"bond": "C8=O10", "length_angstrom": 1.190}
{"bond": "C4-C11", "length_angstrom": 1.455}
{"bond": "C11:C12", "length_angstrom": 1.366}
{"bond": "C12:C13", "length_angstrom": 1.428}
{"bond": "C13:C14", "length_angstrom": 1.354}
{"bond": "C14:O15", "length_angstrom": 1.358}
{"bond": "O15:C11", "length_angstrom": 1.367}
{"bond": "C1-H16", "length_angstrom": 1.082}
{"bond": "C1-H17", "length_angstrom": 1.080}
{"bond": "C2-H18", "length_angstrom": 1.079}
{"bond": "C3-H19", "length_angstrom": 1.083}
{"bond": "C9-H20", "length_angstrom": 1.085}
{"bond": "C9-H21", "length_angstrom": 1.086}
{"bond": "C9-H22", "length_angstrom": 1.087}
{"bond": "C12-H23", "length_angstrom": 1.073}
{"bond": "C13-H24", "length_angstrom": 1.075}
{"bond": "C14-H25", "length_angstrom": 1.074}

{"angle": "C1-C2-C3", "value_degrees": 121.0}
{"angle": "C2-C3-C4", "value_degrees": 128.1}
{"angle": "C3-C4-C5", "value_degrees": 120.1}
{"angle": "C3-C4-C11", "value_degrees": 120.8}
{"angle": "C5-C4-C11", "value_degrees": 119.1}
{"angle": "C4-C5-O6", "value_degrees": 125.7}
{"angle": "C4-C5-O7", "value_degrees": 111.4}
{"angle": "O6-C5-O7", "value_degrees": 122.9}
{"angle": "C5-O7-C8", "value_degrees": 120.7}
{"angle": "O7-C8-C9", "value_degrees": 116.9}
{"angle": "O7-C8-O10", "value_degrees": 117.1}
{"angle": "C9-C8-O10", "value_degrees": 125.8}
{"angle": "C4-C11-C12", "value_degrees": 134.7}
{"angle": "C4-C11-O15", "value_degrees": 115.7}